Calculated enthalpies of isomers (isolated molecules, 298.15 K, ±1 kJ/mol)

C9H13NO2S

| isomer | enthalpy above the lowest of these (kJ/mol) |
| --- | --- |
| C[S@](=O)[C@@H](N)COc1ccccc1 | 0.0 |
| C[S@](=O)[C@H](N)COc1ccccc1 | 0.8 |

C13H19F2N3O3S2

| isomer | enthalpy above the lowest of these (kJ/mol) |
| --- | --- |
| NC(=O)[C@]1(SC(F)F)C[C@](C#CC2CCCC2)(S(N)(=O)=O)CN1 | 0.0 |
| NC(=O)[C@]1(SC(F)F)C[C@@](C#CC2CCCC2)(S(N)(=O)=O)CN1 | 0.4 |

C8H9NO3S

| isomer | enthalpy above the lowest of these (kJ/mol) |
| --- | --- |
| O=C(Cc1cccs1)O/N=C/CO | 0.0 |
| O=C(Cc1cccs1)O/N=C\CO | 4.9 |